Conformers, calculated (gas phase, atoms numbered as in the SMILES, hydrogens last, from a machine-learned potential, ±0.1 kcal/mol)

CCOc1nc2cnsc2cc1[N+](=O)[O-]:

conformer: shape | energy above the lowest (kcal/mol)
1: C1-C2-O3-C4 180°; C2-O3-C4-N5 -1°; C11-C12-N13-O14 -41° | 0.00
2: C1-C2-O3-C4 81°; C2-O3-C4-N5 3°; C11-C12-N13-O14 41° | 0.50
3: C1-C2-O3-C4 -81°; C2-O3-C4-N5 -2°; C11-C12-N13-O14 43° | 0.58

CCOc1nc2n[nH]nc2c(OCO)c1Br:

1: C1-C2-O3-C4 180°; C2-O3-C4-N5 0°; C10-C11-O12-C13 16°; C11-O12-C13-O14 -80°; O12-C13-O14-H25 85°; hydrogen bond O14-H···N9 1.98 Å | 0.00
2: C1-C2-O3-C4 -82°; C2-O3-C4-N5 -2°; C10-C11-O12-C13 13°; C11-O12-C13-O14 -79°; O12-C13-O14-H25 86°; hydrogen bond O14-H···N9 1.98 Å | 0.45
3: C1-C2-O3-C4 179°; C2-O3-C4-N5 -1°; C10-C11-O12-C13 -29°; C11-O12-C13-O14 -64°; O12-C13-O14-H25 -66° | 2.96
4: C1-C2-O3-C4 -81°; C2-O3-C4-N5 -1°; C10-C11-O12-C13 29°; C11-O12-C13-O14 64°; O12-C13-O14-H25 66° | 3.41

CCOc1nc2nc(F)cc(CN)c2cc1CO:

1: C1-C2-O3-C4 -81°; C2-O3-C4-N5 -3°; C10-C11-C12-N13 -117°; C11-C12-N13-H27 60°; C15-C16-C17-O18 -118° | 0.00
2: C1-C2-O3-C4 -179°; C2-O3-C4-N5 0°; C10-C11-C12-N13 6°; C11-C12-N13-H27 73°; C15-C16-C17-O18 0° | 0.37
3: C1-C2-O3-C4 -80°; C2-O3-C4-N5 -2°; C10-C11-C12-N13 7°; C11-C12-N13-H27 73°; C15-C16-C17-O18 0° | 0.59
4: C1-C2-O3-C4 81°; C2-O3-C4-N5 1°; C10-C11-C12-N13 0°; C11-C12-N13-H27 60°; C15-C16-C17-O18 1° | 0.66
5: C1-C2-O3-C4 82°; C2-O3-C4-N5 1°; C10-C11-C12-N13 -104°; C11-C12-N13-H27 -59°; C15-C16-C17-O18 -1° | 0.69